Calculated reaction thermochemistry (isolated molecules, 298.15 K, ±4 kJ/mol)

{"reaction": "NC(=O)CC(=O)Nc1ccccc1 + chlorine (ClCl) = NC(=O)CC(=O)Nc1ccccc1Cl + hydrogen chloride (Cl)", "type": "chlorination of the aromatic ring", "heat_of_reaction_kj_per_mol": -122}
{"reaction": "NC(=O)CC(=O)Nc1ccccc1 + nitric acid (O[N+](=O)[O-]) = NC(=O)CC(=O)Nc1cccc([N+](=O)[O-])c1 + water (O)", "type": "nitration of the aromatic ring with nitric acid", "heat_of_reaction_kj_per_mol": -129}